Reaction enthalpies from bond strengths (calculated, gas phase, 298.15 K, bond dissociation enthalpies in kJ/mol, ±3 kJ/mol):

CC(=O)C1(NC(=O)c2ccccc2)OC1C(=O)CN(C)CB(O)O + [H][H] (hydrogen) → CC(=O)C1(N)OC1C(=O)CN(C)CB(O)O + O=Cc1ccccc1 (benzaldehyde); broken N-C in CC(=O)C1(NC(=O)c2ccccc2)OC1C(=O)CN(C)CB(O)O 392.0, H-H in [H][H] (hydrogen) 435.4; formed N-H in CC(=O)C1(N)OC1C(=O)CN(C)CB(O)O 408.3, C-H in O=Cc1ccccc1 (benzaldehyde) 380.4; ΔH 827.4 - 788.7 = 38.7 kJ/mol